Computed conformers (gas phase, atoms numbered as in the SMILES, hydrogens last, ±0.004 eV):

C/C(=N\O)N(c1nnon1)C(F)F:

conformer: shape, relative energy (eV)
1: C2-N3-O4-H17 -180°; C1-C2-N5-C6 53°; C2-N5-C6-N7 -171°; C2-N5-C11-F12 137°, 0.000
2: C2-N3-O4-H17 177°; C1-C2-N5-C6 -159°; C2-N5-C6-N7 56°; C2-N5-C11-F12 47°, 0.006
3: C2-N3-O4-H17 179°; C1-C2-N5-C6 -155°; C2-N5-C6-N7 55°; C2-N5-C11-F12 -79°, 0.029
4: C2-N3-O4-H17 179°; C1-C2-N5-C6 58°; C2-N5-C6-N7 -175°; C2-N5-C11-F12 -74°, 0.033

C/C(=N/O)N1CC[C@H]1NN:

1: C2-N3-O4-H14 -179°; C1-C2-N5-C6 -22°; C7-C8-N9-N10 56°; C8-N9-N10-H21 81°; hydrogen bond N9-H···O4 2.18 Å, 0.000
2: C2-N3-O4-H14 179°; C1-C2-N5-C6 -28°; C7-C8-N9-N10 61°; C8-N9-N10-H21 31°; hydrogen bond N9-H···O4 2.22 Å, 0.011
3: C2-N3-O4-H14 180°; C1-C2-N5-C6 145°; C7-C8-N9-N10 55°; C8-N9-N10-H21 -162°, 0.112
4: C2-N3-O4-H14 -180°; C1-C2-N5-C6 131°; C7-C8-N9-N10 170°; C8-N9-N10-H21 -86°, 0.119
5: C2-N3-O4-H14 -179°; C1-C2-N5-C6 142°; C7-C8-N9-N10 -73°; C8-N9-N10-H21 -154°, 0.152

C/C(=N/O)OB(O)n1ncc(O)n1:

1: C2-N3-O4-H17 -176°; C1-C2-O5-B6 -143°; C2-O5-B6-O7 -141°; O5-B6-O7-H18 -173°; O5-B6-N8-N9 179°, 0.000
2: C2-N3-O4-H17 -172°; C1-C2-O5-B6 -138°; C2-O5-B6-O7 -141°; O5-B6-O7-H18 12°; O5-B6-N8-N9 2°, 0.092
3: C2-N3-O4-H17 175°; C1-C2-O5-B6 -129°; C2-O5-B6-O7 -13°; O5-B6-O7-H18 -20°; O5-B6-N8-N9 -6°; hydrogen bond O7-H···O4 1.89 Å, 0.150
4: C2-N3-O4-H17 -172°; C1-C2-O5-B6 -137°; C2-O5-B6-O7 -142°; O5-B6-O7-H18 12°; O5-B6-N8-N9 -175°, 0.231

C/C(=N/O)c1c(C(=O)[C@H]2CCCSC2)ccc2cnoc12:

1: C2-N3-O4-H25 -176°; C1-C2-C5-C6 110°; C5-C6-C7-O8 -34°; C6-C7-C9-C10 175°; C7 on C9 equatorial, 0.000
2: C2-N3-O4-H25 174°; C1-C2-C5-C6 -73°; C5-C6-C7-O8 92°; C6-C7-C9-C10 -9°; C7 on C9 equatorial, 0.181

C/C(=N\O)c1c(C(=O)[C@H]2CCCSC2)ccc2cnoc12:

1: C2-N3-O4-H25 -178°; C1-C2-C5-C6 -125°; C5-C6-C7-O8 48°; C6-C7-C9-C10 63°; C7 on C9 equatorial, 0.000
2: C2-N3-O4-H25 -178°; C1-C2-C5-C6 -127°; C5-C6-C7-O8 47°; C6-C7-C9-C10 112°; C7 on C9 equatorial, 0.026
3: C2-N3-O4-H25 -176°; C1-C2-C5-C6 -146°; C5-C6-C7-O8 -121°; C6-C7-C9-C10 -141°; C7 on C9 equatorial, 0.060
4: C2-N3-O4-H25 -179°; C1-C2-C5-C6 139°; C5-C6-C7-O8 -75°; C6-C7-C9-C10 -11°; C7 on C9 equatorial, 0.079

C/C(=N\O)c1c(Cl)nnnc1B(O)O:

1: C2-N3-O4-H18 -179°; C1-C2-C5-C6 73°; N10-C11-B12-O13 -167°; C11-B12-O13-H19 177°; C11-B12-O14-H20 -2°; hydrogen bond O14-H···N10 2.22 Å, 0.000
2: C2-N3-O4-H18 178°; C1-C2-C5-C6 -57°; N10-C11-B12-O13 -160°; C11-B12-O13-H19 3°; C11-B12-O14-H20 -5°; hydrogen bond O13-H···N3 1.91 Å; hydrogen bond O14-H···N10 2.19 Å, 0.035
3: C2-N3-O4-H18 -177°; C1-C2-C5-C6 53°; N10-C11-B12-O13 58°; C11-B12-O13-H19 -176°; C11-B12-O14-H20 179°, 0.273
4: C2-N3-O4-H18 -2°; C1-C2-C5-C6 56°; N10-C11-B12-O13 -19°; C11-B12-O13-H19 6°; C11-B12-O14-H20 -3°; hydrogen bond O13-H···N10 2.19 Å; hydrogen bond O14-H···N3 1.91 Å, 0.280